Isomers, calculated (gas phase, 298.15 K, from a machine-learned potential, ±1 kJ/mol)

C9H8N2O4

{"isomer": "O=C(/C=C/[C@H](O)c1ccncc1)[N+](=O)[O-]", "enthalpy_above_the_lowest_of_these_kj_per_mol": 0.0}
{"isomer": "O=C(/C=C\\[C@H](O)c1ccncc1)[N+](=O)[O-]", "enthalpy_above_the_lowest_of_these_kj_per_mol": 5.7}

C9H7ClFNO

{"isomer": "O=C1N[C@H](F)[C@H]1c1ccc(Cl)cc1", "enthalpy_above_the_lowest_of_these_kj_per_mol": 0.0}
{"isomer": "O=C1N[C@H](F)[C@@H]1c1ccc(Cl)cc1", "enthalpy_above_the_lowest_of_these_kj_per_mol": 3.6}

C11H17NO

{"isomer": "CC#CC/C(=N\\CC1CCC1)OC", "enthalpy_above_the_lowest_of_these_kj_per_mol": 0.0}
{"isomer": "CC#CC/C(=N/CC1CCC1)OC", "enthalpy_above_the_lowest_of_these_kj_per_mol": 17.1}

C2H3BrOS

{"isomer": "S[C@H]1O[C@@H]1Br", "enthalpy_above_the_lowest_of_these_kj_per_mol": 0.0}
{"isomer": "S[C@H]1O[C@H]1Br", "enthalpy_above_the_lowest_of_these_kj_per_mol": 0.1}